# Weakest bonds of unstable molecules (computed, gas phase, 298.15 K, ±2 kJ/mol)

molecule: weakest bond, bond dissociation enthalpy (kJ/mol)
- CC#CN(C(=O)O)[N+](=O)[O-]: N-N, 106
- CCCC(=O)COOC: O-O, 159
- COC(=O)CNC(=O)CN[N+](=O)[O-]: N-N, 205
- CCCC=CCC(=O)OO: O-O, 191
- COCCCN[N+](=O)[O-]: N-N, 219
- CC(=O)CCCCO[N+](=O)[O-]: N-O, 179
- COOC1CCCC1[N+](=O)[O-]: O-O, 167
- CC(OO)c1ccc(N)cc1: O-O, 194